Geometry (computed, isolated molecules, Å, at the energy minimum):

15
C4H4F3N3S
N 0.396 -0.850 -2.827
H 0.040 -0.949 1.395
S -0.472 -2.255 -2.603
F -0.308 2.972 1.236
F -1.232 1.211 2.078
C -0.463 -2.115 -0.923
H 1.277 1.324 -0.011
N 0.696 -0.294 -1.701
N 0.552 -0.501 0.655
H -0.934 -2.817 -0.258
C 0.233 -0.971 -0.611
H 1.347 1.084 1.742
C 0.753 0.914 0.847
C -0.544 1.676 1.022
F -1.342 1.572 -0.041

Structure: FC(F)(F)CNc1csnn1